Reaction thermochemistry (computed, isolated molecules, 298.15 K, ±0.6 kcal/mol)

reaction: type; reaction enthalpy (kcal/mol)
- NCc1cc(C2CC2)no1 + [H][H] (hydrogen) → CCCc1cc(CN)on1: opening of the three-membered ring with hydrogen; -36.2
- NCc1cc(C2CC2)no1 + ClCl (chlorine) → NC(Cl)c1cc(C2CC2)no1 + Cl (hydrogen chloride): chlorination of a saturated carbon; -31.7
- NCc1cc(C2CC2)no1 + ClCl (chlorine) → NCc1onc(C2CC2)c1Cl + Cl (hydrogen chloride): chlorination of the aromatic ring; -26.1
- NCc1cc(C2CC2)no1 + C (methane) → CN (methylamine) + Cc1cc(C2CC2)no1: exchange of groups with methane; 3.3
- NCc1cc(C2CC2)no1 + O[N+](=O)[O-] (nitric acid) → NCc1onc(C2CC2)c1[N+](=O)[O-] + O (water): nitration of the aromatic ring with nitric acid; -26.8
- NCc1cc(C2CC2)no1 + [H][H] (hydrogen) → CC(C)c1cc(CN)on1: opening of the three-membered ring with hydrogen; -37.5
- NCc1cc(C2CC2)no1 + ClCl (chlorine) → NCc1cc(C2CC2Cl)no1 + Cl (hydrogen chloride): chlorination of a saturated carbon; -28.2
- NCc1cc(C=O)no1 + O[N+](=O)[O-] (nitric acid) → NCc1onc(C=O)c1[N+](=O)[O-] + O (water): nitration of the aromatic ring with nitric acid; -19.4
- NCc1cc(C=O)no1 + C#N (hydrogen cyanide) → N#CC(O)c1cc(CN)on1: addition of hydrogen cyanide to the carbonyl group; -10.5
- NCc1cc(C=O)no1 + CN (methylamine) → CN=Cc1cc(CN)on1 + O (water): imine formation with methylamine; -7.6
- NCc1cc(C=O)no1 + [H][H] (hydrogen) → NCc1cc(CO)no1: hydrogenation of the C=O bond; -17.4
- NCc1cc(C=O)no1 + C (methane) → C=O (formaldehyde) + Cc1cc(CN)on1: exchange of groups with methane; 7.8
- NCc1cc(C=O)no1 + O (water) → NCc1cc(C(O)O)no1: hydration of the carbonyl group; -5.5
- NCc1cc(C=O)no1 + ClCl (chlorine) → NCc1onc(C=O)c1Cl + Cl (hydrogen chloride): chlorination of the aromatic ring; -23.0
- NCc1cc(C=O)no1 + ClCl (chlorine) → NC(Cl)c1cc(C=O)no1 + Cl (hydrogen chloride): chlorination of a saturated carbon; -31.0
- NCc1cc(C=O)on1 + O (water) → NCc1cc(C(O)O)on1: hydration of the carbonyl group; -5.3
- NCc1cc(C=O)on1 + OO (hydrogen peroxide) → NCc1cc(C(=O)O)on1 + O (water): oxidation of the C(=O)-H group with hydrogen peroxide; -85.8
- NCc1cc(C=O)on1 + C#N (hydrogen cyanide) → N#CC(O)c1cc(CN)no1: addition of hydrogen cyanide to the carbonyl group; -10.1
- NCc1cc(C=O)on1 + [H][H] (hydrogen) → NCc1cc(CO)on1: hydrogenation of the C=O bond; -17.9
- NCc1cc(C=O)on1 + O[N+](=O)[O-] (nitric acid) → NCc1noc(C=O)c1[N+](=O)[O-] + O (water): nitration of the aromatic ring with nitric acid; -21.3
- NCc1cc(C=O)on1 + NO (hydroxylamine) → NCc1cc(C=NO)on1 + O (water): oxime formation; -15.0
- NCc1cc(C=O)on1 + CN (methylamine) → CN=Cc1cc(CN)no1 + O (water): imine formation with methylamine; -7.4
- NCc1cc(C=O)on1 + C (methane) → C=O (formaldehyde) + Cc1cc(CN)no1: exchange of groups with methane; 6.4
- NCc1cc(CO)no1 + ClCl (chlorine) → NCc1cc(C(O)Cl)no1 + Cl (hydrogen chloride): chlorination of a saturated carbon; -32.0
- NCc1cc(CO)no1 + O[N+](=O)[O-] (nitric acid) → NCc1onc(CO)c1[N+](=O)[O-] + O (water): nitration of the aromatic ring with nitric acid; -27.6
- NCc1cc(CO)no1 + C (methane) → CN (methylamine) + Cc1cc(CO)no1: exchange of groups with methane; 3.2
- NCc1cc(CO)no1 + C (methane) → CO (methanol) + Cc1cc(CN)on1: exchange of groups with methane; 3.5
- NCc1cc(CO)no1 → NCc1cc(C=O)no1 + [H][H] (hydrogen): loss of hydrogen from the alcohol; 17.4
- NCc1cc(CO)no1 + ClCl (chlorine) → NC(Cl)c1cc(CO)no1 + Cl (hydrogen chloride): chlorination of a saturated carbon; -31.5
- NCc1cc(CO)no1 + ClCl (chlorine) → NCc1onc(CO)c1Cl + Cl (hydrogen chloride): chlorination of the aromatic ring; -25.3